Effects of one substituent, computed (gas phase, 298.15 K, ±0.02 eV)

Addition of hydrogen cyanide to the carbonyl group with C#N

substituent	molecule	product	reaction enthalpy (eV)
dimethylamino	C=CC(=O)CN(C)C	C=CC(O)(C#N)CN(C)C	-0.510
methoxy	C=CC(=O)COC	C=CC(O)(C#N)COC	-0.507
fluoro	C=CC(=O)CF	C=CC(O)(C#N)CF	-0.450
4-chlorophenyl	C=CC(=O)Cc1ccc(Cl)cc1	C=CC(O)(C#N)Cc1ccc(Cl)cc1	-0.433
methylthio	C=CC(=O)CSC	C=CC(O)(C#N)CSC	-0.431
cyanomethyl	C=CC(=O)CCC#N	C=CC(O)(C#N)CCC#N	-0.364
isopropyl	C=CC(=O)CC(C)C	C=CC(O)(C#N)CC(C)C	-0.345
dihydroxyboryl	C=CC(=O)CB(O)O	C=CC(O)(C#N)CB(O)O	-0.205

Bond dissociation enthalpy

substituent	molecule	product	bond dissociation enthalpy (eV)
benzyl	O=[N+]([O-])c1ccc(Cc2ccccc2)s1	O=[N+]([O-])c1[c]cc(Cc2ccccc2)s1 + [H]	5.119
4-aminophenyl	Nc1ccc(-c2ccc([N+](=O)[O-])s2)cc1	Nc1ccc(-c2c[c]c([N+](=O)[O-])s2)cc1 + [H]	5.122
carbamoyl	NC(=O)c1ccc([N+](=O)[O-])s1	NC(=O)c1c[c]c([N+](=O)[O-])s1 + [H]	5.131
bromo	O=[N+]([O-])c1ccc(Br)s1	O=[N+]([O-])c1[c]cc(Br)s1 + [H]	5.132
4-chlorophenyl	O=[N+]([O-])c1ccc(-c2ccc(Cl)cc2)s1	O=[N+]([O-])c1[c]cc(-c2ccc(Cl)cc2)s1 + [H]	5.134
chloro	O=[N+]([O-])c1ccc(Cl)s1	O=[N+]([O-])c1[c]cc(Cl)s1 + [H]	5.138
2-furyl	O=[N+]([O-])c1ccc(-c2ccco2)s1	O=[N+]([O-])c1[c]cc(-c2ccco2)s1 + [H]	5.140
fluoro	O=[N+]([O-])c1ccc(F)s1	O=[N+]([O-])c1[c]cc(F)s1 + [H]	5.142

substituent	molecule	product	bond dissociation enthalpy (eV)
2-furyl	c1ccc(Cc2ccco2)cc1	[CH](c1ccccc1)c1ccco1 + [H]	3.416
2-thienyl	c1ccc(Cc2cccs2)cc1	[CH](c1ccccc1)c1cccs1 + [H]	3.480
4-methylphenyl	Cc1ccc(Cc2ccccc2)cc1	Cc1ccc([CH]c2ccccc2)cc1 + [H]	3.589
4-(trifluoromethyl)phenyl	FC(F)(F)c1ccc(Cc2ccccc2)cc1	FC(F)(F)c1ccc([CH]c2ccccc2)cc1 + [H]	3.604
mercapto	SCc1ccccc1	S[CH]c1ccccc1 + [H]	3.642
bromo	BrCc1ccccc1	Br[CH]c1ccccc1 + [H]	3.824
chloromethyl	ClCCc1ccccc1	ClC[CH]c1ccccc1 + [H]	3.834
isopropyl	CC(C)Cc1ccccc1	CC(C)[CH]c1ccccc1 + [H]	3.845